Bond dissociation enthalpy by substituent (computed, gas phase, 298.15 K, from a machine-learned potential, ±0.5 kcal/mol)

substituent,molecule,product,bond dissociation enthalpy (kcal/mol)
cyano,N#CCCC(C#N)C(=O)O,N#CCC[C](C#N)C(=O)O + [H],88.3
carboxy,N#CCCC(C(=O)O)C(=O)O,N#CCC[C](C(=O)O)C(=O)O + [H],88.7
chloro,N#CCCC(Cl)C(=O)O,N#CCC[C](Cl)C(=O)O + [H],89.9
2-hydroxyethyl,N#CCCC(CCO)C(=O)O,N#CCC[C](CCO)C(=O)O + [H],90.3
2-oxopropyl,CC(=O)CC(CCC#N)C(=O)O,CC(=O)C[C](CCC#N)C(=O)O + [H],91.2